Reaction enthalpies from bond strengths (computed, gas phase, 298.15 K, bond dissociation enthalpies in kJ/mol, machine-learned potential, ±2 kJ/mol)

CN(C)COc1cccc(N)c1 + N (ammonia) -> NN (hydrazine) + CN(C)COc1ccccc1: ΔH 140.3 kJ/mol
  broken: N-C in CN(C)COc1cccc(N)c1 435.1, N-H in N (ammonia) 448.6
  formed: N-N in NN (hydrazine) 273.5, C-H in CN(C)COc1ccccc1 469.9